## Bond lengths and angles of COc1cnncc1OC[C@@H]1CC[C@@H]1CC/C=N\O, calculated (gas phase, atoms numbered as in the SMILES, hydrogens last)

| bond | length (Å) |
| --- | --- |
| C1-O2 | 1.420 |
| O2-C3 | 1.347 |
| C3:C4 | 1.388 |
| C4:N5 | 1.340 |
| N5:N6 | 1.318 |
| N6:C7 | 1.339 |
| C7:C8 | 1.390 |
| C8-O9 | 1.341 |
| O9-C10 | 1.430 |
| C10-C11 | 1.506 |
| C11-C12 | 1.542 |
| C12-C13 | 1.544 |
| C13-C14 | 1.551 |
| C14-C15 | 1.522 |
| C15-C16 | 1.535 |
| C16-C17 | 1.494 |
| C17=N18 | 1.276 |
| N18-O19 | 1.411 |
| C8:C3 | 1.397 |
| C14-C11 | 1.560 |

| angle | value (degrees) |
| --- | --- |
| C1-O2-C3 | 116.4 |
| O2-C3-C4 | 126.1 |
| O2-C3-C8 | 117.3 |
| C4-C3-C8 | 116.6 |
| C3-C4-N5 | 123.9 |
| C4-N5-N6 | 119.5 |
| N5-N6-C7 | 119.6 |
| N6-C7-C8 | 123.9 |
| C7-C8-O9 | 126.3 |
| C7-C8-C3 | 116.5 |
| O9-C8-C3 | 117.2 |
| C8-O9-C10 | 117.3 |
| O9-C10-C11 | 108.7 |
| C10-C11-C12 | 119.4 |